Effects of one substituent, computed (gas phase, 298.15 K, machine-learned potential, ±2 kJ/mol)

Bond dissociation enthalpy

{"substituent": "4-pyridyl", "molecule": "CP(C)COCOCc1ccncc1", "product": "CP(C)COCO[CH]c1ccncc1 + [H]", "bond_dissociation_enthalpy_kj_per_mol": 348.8}
{"substituent": "carboxy", "molecule": "CP(C)COCOCC(=O)O", "product": "CP(C)COCO[CH]C(=O)O + [H]", "bond_dissociation_enthalpy_kj_per_mol": 374.3}
{"substituent": "trifluoromethyl", "molecule": "CP(C)COCOCC(F)(F)F", "product": "CP(C)COCO[CH]C(F)(F)F + [H]", "bond_dissociation_enthalpy_kj_per_mol": 405.1}
{"substituent": "H", "molecule": "COCOCP(C)C", "product": "[CH2]OCOCP(C)C + [H]", "bond_dissociation_enthalpy_kj_per_mol": 406.3}
{"substituent": "hydroxymethyl", "molecule": "CP(C)COCOCCO", "product": "CP(C)COCO[CH]CO + [H]", "bond_dissociation_enthalpy_kj_per_mol": 406.5}
{"substituent": "fluoro", "molecule": "CP(C)COCOCF", "product": "CP(C)COCO[CH]F + [H]", "bond_dissociation_enthalpy_kj_per_mol": 419.8}

{"substituent": "cyano", "molecule": "N#CC(NC(=O)c1ccccc1)C(N)=O", "product": "N#C[C](NC(=O)c1ccccc1)C(N)=O + [H]", "bond_dissociation_enthalpy_kj_per_mol": 327.6}
{"substituent": "amino", "molecule": "NC(=O)C(N)NC(=O)c1ccccc1", "product": "N[C](NC(=O)c1ccccc1)C(N)=O + [H]", "bond_dissociation_enthalpy_kj_per_mol": 341.9}
{"substituent": "acetamido", "molecule": "CC(=O)NC(NC(=O)c1ccccc1)C(N)=O", "product": "CC(=O)N[C](NC(=O)c1ccccc1)C(N)=O + [H]", "bond_dissociation_enthalpy_kj_per_mol": 344.0}
{"substituent": "carbamoyl", "molecule": "NC(=O)C(NC(=O)c1ccccc1)C(N)=O", "product": "NC(=O)[C](NC(=O)c1ccccc1)C(N)=O + [H]", "bond_dissociation_enthalpy_kj_per_mol": 346.1}
{"substituent": "acetyl", "molecule": "CC(=O)C(NC(=O)c1ccccc1)C(N)=O", "product": "CC(=O)[C](NC(=O)c1ccccc1)C(N)=O + [H]", "bond_dissociation_enthalpy_kj_per_mol": 346.5}
{"substituent": "H", "molecule": "NC(=O)CNC(=O)c1ccccc1", "product": "NC(=O)[CH]NC(=O)c1ccccc1 + [H]", "bond_dissociation_enthalpy_kj_per_mol": 353.1}
{"substituent": "methyl", "molecule": "CC(NC(=O)c1ccccc1)C(N)=O", "product": "C[C](NC(=O)c1ccccc1)C(N)=O + [H]", "bond_dissociation_enthalpy_kj_per_mol": 359.5}
{"substituent": "aminomethyl", "molecule": "NCC(NC(=O)c1ccccc1)C(N)=O", "product": "NC[C](NC(=O)c1ccccc1)C(N)=O + [H]", "bond_dissociation_enthalpy_kj_per_mol": 370.1}
{"substituent": "nitro", "molecule": "NC(=O)C(NC(=O)c1ccccc1)[N+](=O)[O-]", "product": "NC(=O)[C](NC(=O)c1ccccc1)[N+](=O)[O-] + [H]", "bond_dissociation_enthalpy_kj_per_mol": 380.4}
{"substituent": "methylsulfonyl", "molecule": "CS(=O)(=O)C(NC(=O)c1ccccc1)C(N)=O", "product": "CS(=O)(=O)[C](NC(=O)c1ccccc1)C(N)=O + [H]", "bond_dissociation_enthalpy_kj_per_mol": 382.0}
{"substituent": "acetoxy", "molecule": "CC(=O)OC(NC(=O)c1ccccc1)C(N)=O", "product": "CC(=O)O[C](NC(=O)c1ccccc1)C(N)=O + [H]", "bond_dissociation_enthalpy_kj_per_mol": 387.7}
{"substituent": "tert-butyl", "molecule": "CC(C)(C)C(NC(=O)c1ccccc1)C(N)=O", "product": "CC(C)(C)[C](NC(=O)c1ccccc1)C(N)=O + [H]", "bond_dissociation_enthalpy_kj_per_mol": 389.9}

Deprotonation enthalpy

{"substituent": "carboxy", "molecule": "NC(C(=O)O)C(=O)NCCl", "product": "NC(C(=O)O)C(=O)[N-]CCl", "deprotonation_enthalpy_kj_per_mol": 1388.2}
{"substituent": "trifluoromethyl", "molecule": "NC(C(=O)NCCl)C(F)(F)F", "product": "NC(C(=O)[N-]CCl)C(F)(F)F", "deprotonation_enthalpy_kj_per_mol": 1413.1}
{"substituent": "carbamoyl", "molecule": "NC(=O)C(N)C(=O)NCCl", "product": "NC(=O)C(N)C(=O)[N-]CCl", "deprotonation_enthalpy_kj_per_mol": 1418.5}
{"substituent": "acetyl", "molecule": "CC(=O)C(N)C(=O)NCCl", "product": "CC(=O)C(N)C(=O)[N-]CCl", "deprotonation_enthalpy_kj_per_mol": 1421.4}
{"substituent": "hydroxymethyl", "molecule": "NC(CO)C(=O)NCCl", "product": "NC(CO)C(=O)[N-]CCl", "deprotonation_enthalpy_kj_per_mol": 1423.1}
{"substituent": "methoxycarbonyl", "molecule": "COC(=O)C(N)C(=O)NCCl", "product": "COC(=O)C(N)C(=O)[N-]CCl", "deprotonation_enthalpy_kj_per_mol": 1426.2}
{"substituent": "mercapto", "molecule": "NC(S)C(=O)NCCl", "product": "NC(S)C(=O)[N-]CCl", "deprotonation_enthalpy_kj_per_mol": 1426.5}
{"substituent": "methylthio", "molecule": "CSC(N)C(=O)NCCl", "product": "CSC(N)C(=O)[N-]CCl", "deprotonation_enthalpy_kj_per_mol": 1436.3}
{"substituent": "dimethylamino", "molecule": "CN(C)C(N)C(=O)NCCl", "product": "CN(C)C(N)C(=O)[N-]CCl", "deprotonation_enthalpy_kj_per_mol": 1455.4}
{"substituent": "aminomethyl", "molecule": "NCC(N)C(=O)NCCl", "product": "NCC(N)C(=O)[N-]CCl", "deprotonation_enthalpy_kj_per_mol": 1456.1}
{"substituent": "cyclopropyl", "molecule": "NC(C(=O)NCCl)C1CC1", "product": "NC(C(=O)[N-]CCl)C1CC1", "deprotonation_enthalpy_kj_per_mol": 1456.4}
{"substituent": "allyl", "molecule": "C=CCC(N)C(=O)NCCl", "product": "C=CCC(N)C(=O)[N-]CCl", "deprotonation_enthalpy_kj_per_mol": 1456.6}